Bonds broken and formed (calculated, isolated molecules, 298.15 K, bond dissociation enthalpies in kJ/mol, ±2 kJ/mol)

N#C[SiH2]CC(=O)O + chloromethane, CCl -> COC(=O)C[SiH2]C#N + hydrogen chloride, Cl
Broken: O-H in N#C[SiH2]CC(=O)O 464.5, C-Cl in chloromethane, CCl 349.7
Formed: O-C in COC(=O)C[SiH2]C#N 374.5, H-Cl in hydrogen chloride, Cl 431.1
ΔH = 814.2 - 805.6 = 8.6 kJ/mol